**Electron affinities of radicals (computed, isolated molecules, 298.15 K, machine-learned potential, ±0.5 kcal/mol)**

radical: anion; electron affinity (kcal/mol)
- CN(C)CC(Cl)CC[O]: CN(C)CC(Cl)CC[O-]; 50.5
- COC(=O)[C](Cl)Cc1cccs1: COC(=O)[C-](Cl)Cc1cccs1; 45.5